# Bond dissociation enthalpies, computed (gas phase, 298.15 K, some bonds left out, machine-learned potential, ±0.5 kcal/mol)

## CC(C)(C)c1cocc1C(C)(C)C

| bond | radicals formed | bond dissociation enthalpy (kcal/mol) |
| --- | --- | --- |
| C-C | methyl radical, [CH3] + C[C](C)c1cocc1C(C)(C)C | 76.2 |
| C-C | tert-butyl radical, C[C](C)C + CC(C)(C)c1[c]coc1 | 98.0 |
| C-H | [CH2]C(C)(C)c1cocc1C(C)(C)C + hydrogen atom, [H] | 100.3 |
| C-H | CC(C)(C)c1[c]occ1C(C)(C)C + hydrogen atom, [H] | 117.8 |

## CC(C)C1CCOCS1

| bond | radicals formed | bond dissociation enthalpy (kcal/mol) |
| --- | --- | --- |
| C-C | isopropyl radical, C[CH]C + [CH]1CCOCS1 | 81.3 |
| C-C | methyl radical, [CH3] + C[CH]C1CCOCS1 | 86.7 |
| C-H | CC(C)C1CCO[CH]S1 + hydrogen atom, [H] | 92.2 |
| C-H | CC(C)[C]1CCOCS1 + hydrogen atom, [H] | 92.5 |
| C-H | C[C](C)C1CCOCS1 + hydrogen atom, [H] | 96.3 |
| C-H | CC(C)C1[CH]COCS1 + hydrogen atom, [H] | 98.6 |
| C-H | [CH2]C(C)C1CCOCS1 + hydrogen atom, [H] | 101.7 |

## Oc1cccc(NCF)c1

| bond | radicals formed | bond dissociation enthalpy (kcal/mol) |
| --- | --- | --- |
| C-N | [NH]c1cccc(O)c1 + [CH2]F | 80.5 |
| O-H | [O]c1cccc(NCF)c1 + hydrogen atom, [H] | 87.4 |
| N-H | Oc1cccc([N]CF)c1 + hydrogen atom, [H] | 92.0 |
| C-H | Oc1cccc(N[CH]F)c1 + hydrogen atom, [H] | 98.6 |
| C-N | Oc1c[c]ccc1 + [NH]CF | 102.2 |
| C-F | [CH2]Nc1cccc(O)c1 + fluorine atom, [F] | 109.1 |
| C-O | hydroxyl radical, [OH] + FCNc1c[c]ccc1 | 111.6 |
| C-H | Oc1c[c]cc(NCF)c1 + hydrogen atom, [H] | 112.7 |
| C-H | Oc1cc[c]c(NCF)c1 + hydrogen atom, [H] | 113.9 |
| C-H | Oc1[c]c(NCF)ccc1 + hydrogen atom, [H] | 113.9 |
| C-H | Oc1[c]ccc(NCF)c1 + hydrogen atom, [H] | 114.3 |

## CN(C)CCc1cccc([N+](=O)[O-])c1

| bond | radicals formed | bond dissociation enthalpy (kcal/mol) |
| --- | --- | --- |
| C-C | [CH2]N(C)C + [CH2]c1cccc([N+](=O)[O-])c1 | 69.7 |
| C-N | CN(C)CCc1c[c]ccc1 + O=[N+][O-] | 73.9 |
| C-N | methyl radical, [CH3] + C[N]CCc1cccc([N+](=O)[O-])c1 | 77.6 |
| C-N | C[N]C + [CH2]Cc1cccc([N+](=O)[O-])c1 | 79.8 |
| C-H | CN(C)C[CH]c1cccc([N+](=O)[O-])c1 + hydrogen atom, [H] | 88.1 |
| C-H | CN(C)[CH]Cc1cccc([N+](=O)[O-])c1 + hydrogen atom, [H] | 92.1 |
| C-H | [CH2]N(C)CCc1cccc([N+](=O)[O-])c1 + hydrogen atom, [H] | 92.1 |
| C-C | [CH2]CN(C)C + O=[N+]([O-])c1c[c]ccc1 | 103.8 |
| C-H | CN(C)CCc1[c]ccc([N+](=O)[O-])c1 + hydrogen atom, [H] | 113.0 |
| C-H | CN(C)CCc1c[c]cc([N+](=O)[O-])c1 + hydrogen atom, [H] | 113.3 |
| C-H | CN(C)CCc1[c]c([N+](=O)[O-])ccc1 + hydrogen atom, [H] | 113.5 |
| C-H | CN(C)CCc1cc[c]c([N+](=O)[O-])c1 + hydrogen atom, [H] | 115.7 |

## O=[N+]([O-])c1ccc(C2CC2)nn1

| bond | radicals formed | bond dissociation enthalpy (kcal/mol) |
| --- | --- | --- |
| C-N | O=[N+][O-] + [c]1ccc(C2CC2)nn1 | 65.9 |
| C-H | O=[N+]([O-])c1ccc([C]2CC2)nn1 + hydrogen atom, [H] | 101.3 |
| C-H | O=[N+]([O-])c1ccc(C2[CH]C2)nn1 + hydrogen atom, [H] | 110.2 |
| C-H | O=[N+]([O-])c1c[c]c(C2CC2)nn1 + hydrogen atom, [H] | 112.3 |
| C-H | O=[N+]([O-])c1[c]cc(C2CC2)nn1 + hydrogen atom, [H] | 113.7 |
| C-C | O=[N+]([O-])c1cc[c]nn1 + [CH]1CC1 | 114.9 |